# Bond dissociation enthalpy by substituent (computed, gas phase, 298.15 K, machine-learned potential, ±0.5 kcal/mol)

{"substituent": "dimethylamino", "molecule": "CN(C)n1cccc1", "product": "CN(C)n1c[c]cc1 + [H]", "bond_dissociation_enthalpy_kcal_per_mol": 118.5}
{"substituent": "trimethylsilyl", "molecule": "C[Si](C)(C)n1cccc1", "product": "C[Si](C)(C)n1c[c]cc1 + [H]", "bond_dissociation_enthalpy_kcal_per_mol": 118.9}
{"substituent": "methylsulfinyl", "molecule": "CS(=O)n1cccc1", "product": "CS(=O)n1c[c]cc1 + [H]", "bond_dissociation_enthalpy_kcal_per_mol": 118.9}
{"substituent": "tert-butyl", "molecule": "CC(C)(C)n1cccc1", "product": "CC(C)(C)n1c[c]cc1 + [H]", "bond_dissociation_enthalpy_kcal_per_mol": 119.0}
{"substituent": "mercapto", "molecule": "Sn1cccc1", "product": "Sn1c[c]cc1 + [H]", "bond_dissociation_enthalpy_kcal_per_mol": 119.0}
{"substituent": "isopropyl", "molecule": "CC(C)n1cccc1", "product": "CC(C)n1c[c]cc1 + [H]", "bond_dissociation_enthalpy_kcal_per_mol": 119.0}
{"substituent": "methoxy", "molecule": "COn1cccc1", "product": "COn1c[c]cc1 + [H]", "bond_dissociation_enthalpy_kcal_per_mol": 119.1}
{"substituent": "methoxymethyl", "molecule": "COCn1cccc1", "product": "COCn1c[c]cc1 + [H]", "bond_dissociation_enthalpy_kcal_per_mol": 119.1}
{"substituent": "aminomethyl", "molecule": "NCn1cccc1", "product": "NCn1c[c]cc1 + [H]", "bond_dissociation_enthalpy_kcal_per_mol": 119.1}
{"substituent": "silyl", "molecule": "[SiH3]n1cccc1", "product": "[SiH3]n1c[c]cc1 + [H]", "bond_dissociation_enthalpy_kcal_per_mol": 119.1}
{"substituent": "isopropenyl", "molecule": "C=C(C)n1cccc1", "product": "C=C(C)n1c[c]cc1 + [H]", "bond_dissociation_enthalpy_kcal_per_mol": 119.2}
{"substituent": "allyl", "molecule": "C=CCn1cccc1", "product": "C=CCn1c[c]cc1 + [H]", "bond_dissociation_enthalpy_kcal_per_mol": 119.2}
{"substituent": "phenoxy", "molecule": "c1ccc(On2cccc2)cc1", "product": "[c]1ccn(Oc2ccccc2)c1 + [H]", "bond_dissociation_enthalpy_kcal_per_mol": 119.2}
{"substituent": "benzyl", "molecule": "c1ccc(Cn2cccc2)cc1", "product": "[c]1ccn(Cc2ccccc2)c1 + [H]", "bond_dissociation_enthalpy_kcal_per_mol": 119.2}
{"substituent": "dihydroxyboryl", "molecule": "OB(O)n1cccc1", "product": "OB(O)n1c[c]cc1 + [H]", "bond_dissociation_enthalpy_kcal_per_mol": 119.2}
{"substituent": "2-hydroxyethyl", "molecule": "OCCn1cccc1", "product": "OCCn1c[c]cc1 + [H]", "bond_dissociation_enthalpy_kcal_per_mol": 119.2}
{"substituent": "vinyl", "molecule": "C=Cn1cccc1", "product": "C=Cn1c[c]cc1 + [H]", "bond_dissociation_enthalpy_kcal_per_mol": 119.3}
{"substituent": "propargyl", "molecule": "C#CCn1cccc1", "product": "C#CCn1c[c]cc1 + [H]", "bond_dissociation_enthalpy_kcal_per_mol": 119.3}
{"substituent": "4-methylphenyl", "molecule": "Cc1ccc(-n2cccc2)cc1", "product": "Cc1ccc(-n2c[c]cc2)cc1 + [H]", "bond_dissociation_enthalpy_kcal_per_mol": 119.3}
{"substituent": "methoxycarbonyl", "molecule": "COC(=O)n1cccc1", "product": "COC(=O)n1c[c]cc1 + [H]", "bond_dissociation_enthalpy_kcal_per_mol": 119.3}
{"substituent": "formyl", "molecule": "O=Cn1cccc1", "product": "O=Cn1c[c]cc1 + [H]", "bond_dissociation_enthalpy_kcal_per_mol": 119.3}
{"substituent": "oxiranyl", "molecule": "c1ccn(C2CO2)c1", "product": "[c]1ccn(C2CO2)c1 + [H]", "bond_dissociation_enthalpy_kcal_per_mol": 119.3}
{"substituent": "hydroxymethyl", "molecule": "OCn1cccc1", "product": "OCn1c[c]cc1 + [H]", "bond_dissociation_enthalpy_kcal_per_mol": 119.3}
{"substituent": "H", "molecule": "c1cc[nH]c1", "product": "[c]1cc[nH]c1 + [H]", "bond_dissociation_enthalpy_kcal_per_mol": 119.3}
{"substituent": "phenyl", "molecule": "c1ccc(-n2cccc2)cc1", "product": "[c]1ccn(-c2ccccc2)c1 + [H]", "bond_dissociation_enthalpy_kcal_per_mol": 119.3}
{"substituent": "carboxymethyl", "molecule": "O=C(O)Cn1cccc1", "product": "O=C(O)Cn1c[c]cc1 + [H]", "bond_dissociation_enthalpy_kcal_per_mol": 119.4}
{"substituent": "carboxy", "molecule": "O=C(O)n1cccc1", "product": "O=C(O)n1c[c]cc1 + [H]", "bond_dissociation_enthalpy_kcal_per_mol": 119.4}
{"substituent": "fluoromethyl", "molecule": "FCn1cccc1", "product": "FCn1c[c]cc1 + [H]", "bond_dissociation_enthalpy_kcal_per_mol": 119.4}
{"substituent": "propynyl", "molecule": "CC#Cn1cccc1", "product": "CC#Cn1c[c]cc1 + [H]", "bond_dissociation_enthalpy_kcal_per_mol": 119.5}
{"substituent": "chloromethyl", "molecule": "ClCn1cccc1", "product": "ClCn1c[c]cc1 + [H]", "bond_dissociation_enthalpy_kcal_per_mol": 119.5}
{"substituent": "methylsulfonyl", "molecule": "CS(=O)(=O)n1cccc1", "product": "CS(=O)(=O)n1c[c]cc1 + [H]", "bond_dissociation_enthalpy_kcal_per_mol": 119.5}
{"substituent": "trifluoromethoxy", "molecule": "FC(F)(F)On1cccc1", "product": "FC(F)(F)On1c[c]cc1 + [H]", "bond_dissociation_enthalpy_kcal_per_mol": 119.5}
{"substituent": "4-(trifluoromethyl)phenyl", "molecule": "FC(F)(F)c1ccc(-n2cccc2)cc1", "product": "FC(F)(F)c1ccc(-n2c[c]cc2)cc1 + [H]", "bond_dissociation_enthalpy_kcal_per_mol": 119.5}
{"substituent": "ethynyl", "molecule": "C#Cn1cccc1", "product": "C#Cn1c[c]cc1 + [H]", "bond_dissociation_enthalpy_kcal_per_mol": 119.6}
{"substituent": "cyanomethyl", "molecule": "N#CCn1cccc1", "product": "N#CCn1c[c]cc1 + [H]", "bond_dissociation_enthalpy_kcal_per_mol": 119.6}
{"substituent": "difluoromethyl", "molecule": "FC(F)n1cccc1", "product": "FC(F)n1c[c]cc1 + [H]", "bond_dissociation_enthalpy_kcal_per_mol": 119.6}
{"substituent": "nitro", "molecule": "O=[N+]([O-])n1cccc1", "product": "O=[N+]([O-])n1c[c]cc1 + [H]", "bond_dissociation_enthalpy_kcal_per_mol": 119.6}
{"substituent": "4-nitrophenyl", "molecule": "O=[N+]([O-])c1ccc(-n2cccc2)cc1", "product": "O=[N+]([O-])c1ccc(-n2c[c]cc2)cc1 + [H]", "bond_dissociation_enthalpy_kcal_per_mol": 119.6}
{"substituent": "2-thienyl", "molecule": "c1csc(-n2cccc2)c1", "product": "[c]1ccn(-c2cccs2)c1 + [H]", "bond_dissociation_enthalpy_kcal_per_mol": 119.7}
{"substituent": "trifluoromethyl", "molecule": "FC(F)(F)n1cccc1", "product": "FC(F)(F)n1c[c]cc1 + [H]", "bond_dissociation_enthalpy_kcal_per_mol": 119.8}

{"substituent": "vinyl", "molecule": "C=CC(N)C(=O)NCSC", "product": "C=C[CH]C(=O)NCSC + [NH2]", "bond_dissociation_enthalpy_kcal_per_mol": 70.2}
{"substituent": "ethynyl", "molecule": "C#CC(N)C(=O)NCSC", "product": "C#C[CH]C(=O)NCSC + [NH2]", "bond_dissociation_enthalpy_kcal_per_mol": 70.9}
{"substituent": "amino", "molecule": "CSCNC(=O)C(N)N", "product": "CSCNC(=O)[CH]N + [NH2]", "bond_dissociation_enthalpy_kcal_per_mol": 73.6}
{"substituent": "mercapto", "molecule": "CSCNC(=O)C(N)S", "product": "CSCNC(=O)[CH]S + [NH2]", "bond_dissociation_enthalpy_kcal_per_mol": 73.9}
{"substituent": "cyano", "molecule": "CSCNC(=O)C(N)C#N", "product": "CSCNC(=O)[CH]C#N + [NH2]", "bond_dissociation_enthalpy_kcal_per_mol": 75.5}
{"substituent": "phenyl", "molecule": "CSCNC(=O)C(N)c1ccccc1", "product": "CSCNC(=O)[CH]c1ccccc1 + [NH2]", "bond_dissociation_enthalpy_kcal_per_mol": 75.8}
{"substituent": "acetamido", "molecule": "CSCNC(=O)C(N)NC(C)=O", "product": "CSCNC(=O)[CH]NC(C)=O + [NH2]", "bond_dissociation_enthalpy_kcal_per_mol": 76.2}
{"substituent": "methylthio", "molecule": "CSCNC(=O)C(N)SC", "product": "CS[CH]C(=O)NCSC + [NH2]", "bond_dissociation_enthalpy_kcal_per_mol": 77.0}
{"substituent": "dimethylamino", "molecule": "CSCNC(=O)C(N)N(C)C", "product": "CSCNC(=O)[CH]N(C)C + [NH2]", "bond_dissociation_enthalpy_kcal_per_mol": 79.4}
{"substituent": "methoxycarbonyl", "molecule": "COC(=O)C(N)C(=O)NCSC", "product": "COC(=O)[CH]C(=O)NCSC + [NH2]", "bond_dissociation_enthalpy_kcal_per_mol": 79.4}
{"substituent": "cyclopropyl", "molecule": "CSCNC(=O)C(N)C1CC1", "product": "CSCNC(=O)[CH]C1CC1 + [NH2]", "bond_dissociation_enthalpy_kcal_per_mol": 79.7}
{"substituent": "hydroxy", "molecule": "CSCNC(=O)C(N)O", "product": "CSCNC(=O)[CH]O + [NH2]", "bond_dissociation_enthalpy_kcal_per_mol": 79.8}
{"substituent": "formyl", "molecule": "CSCNC(=O)C(N)C=O", "product": "CSCNC(=O)[CH]C=O + [NH2]", "bond_dissociation_enthalpy_kcal_per_mol": 79.8}
{"substituent": "acetyl", "molecule": "CSCNC(=O)C(N)C(C)=O", "product": "CSCNC(=O)[CH]C(C)=O + [NH2]", "bond_dissociation_enthalpy_kcal_per_mol": 80.1}
{"substituent": "methoxy", "molecule": "COC(N)C(=O)NCSC", "product": "CO[CH]C(=O)NCSC + [NH2]", "bond_dissociation_enthalpy_kcal_per_mol": 80.6}
{"substituent": "tert-butyl", "molecule": "CSCNC(=O)C(N)C(C)(C)C", "product": "CSCNC(=O)[CH]C(C)(C)C + [NH2]", "bond_dissociation_enthalpy_kcal_per_mol": 82.1}
{"substituent": "methyl", "molecule": "CSCNC(=O)C(C)N", "product": "C[CH]C(=O)NCSC + [NH2]", "bond_dissociation_enthalpy_kcal_per_mol": 82.3}
{"substituent": "ethyl", "molecule": "CCC(N)C(=O)NCSC", "product": "CC[CH]C(=O)NCSC + [NH2]", "bond_dissociation_enthalpy_kcal_per_mol": 82.4}
{"substituent": "isopropyl", "molecule": "CSCNC(=O)C(N)C(C)C", "product": "CSCNC(=O)[CH]C(C)C + [NH2]", "bond_dissociation_enthalpy_kcal_per_mol": 82.6}
{"substituent": "carboxy", "molecule": "CSCNC(=O)C(N)C(=O)O", "product": "CSCNC(=O)[CH]C(=O)O + [NH2]", "bond_dissociation_enthalpy_kcal_per_mol": 83.2}
{"substituent": "benzyl", "molecule": "CSCNC(=O)C(N)Cc1ccccc1", "product": "CSCNC(=O)[CH]Cc1ccccc1 + [NH2]", "bond_dissociation_enthalpy_kcal_per_mol": 84.0}
{"substituent": "chloro", "molecule": "CSCNC(=O)C(N)Cl", "product": "CSCNC(=O)[CH]Cl + [NH2]", "bond_dissociation_enthalpy_kcal_per_mol": 84.1}
{"substituent": "aminomethyl", "molecule": "CSCNC(=O)C(N)CN", "product": "CSCNC(=O)[CH]CN + [NH2]", "bond_dissociation_enthalpy_kcal_per_mol": 84.1}
{"substituent": "H", "molecule": "CSCNC(=O)CN", "product": "[CH2]C(=O)NCSC + [NH2]", "bond_dissociation_enthalpy_kcal_per_mol": 84.1}
{"substituent": "hydroxymethyl", "molecule": "CSCNC(=O)C(N)CO", "product": "CSCNC(=O)[CH]CO + [NH2]", "bond_dissociation_enthalpy_kcal_per_mol": 84.5}
{"substituent": "carbamoyl", "molecule": "CSCNC(=O)C(N)C(N)=O", "product": "CSCNC(=O)[CH]C(N)=O + [NH2]", "bond_dissociation_enthalpy_kcal_per_mol": 84.6}
{"substituent": "fluoromethyl", "molecule": "CSCNC(=O)C(N)CF", "product": "CSCNC(=O)[CH]CF + [NH2]", "bond_dissociation_enthalpy_kcal_per_mol": 85.2}
{"substituent": "acetoxy", "molecule": "CSCNC(=O)C(N)OC(C)=O", "product": "CSCNC(=O)[CH]OC(C)=O + [NH2]", "bond_dissociation_enthalpy_kcal_per_mol": 85.7}
{"substituent": "bromo", "molecule": "CSCNC(=O)C(N)Br", "product": "CSCNC(=O)[CH]Br + [NH2]", "bond_dissociation_enthalpy_kcal_per_mol": 86.0}
{"substituent": "trifluoromethyl", "molecule": "CSCNC(=O)C(N)C(F)(F)F", "product": "CSCNC(=O)[CH]C(F)(F)F + [NH2]", "bond_dissociation_enthalpy_kcal_per_mol": 86.7}
{"substituent": "nitro", "molecule": "CSCNC(=O)C(N)[N+](=O)[O-]", "product": "CSCNC(=O)[CH][N+](=O)[O-] + [NH2]", "bond_dissociation_enthalpy_kcal_per_mol": 87.0}
{"substituent": "fluoro", "molecule": "CSCNC(=O)C(N)F", "product": "CSCNC(=O)[CH]F + [NH2]", "bond_dissociation_enthalpy_kcal_per_mol": 88.3}
{"substituent": "methylsulfonyl", "molecule": "CSCNC(=O)C(N)S(C)(=O)=O", "product": "CSCNC(=O)[CH]S(C)(=O)=O + [NH2]", "bond_dissociation_enthalpy_kcal_per_mol": 89.4}

{"substituent": "bromo", "molecule": "SCCCBr", "product": "[CH2]S + [CH2]CBr", "bond_dissociation_enthalpy_kcal_per_mol": 82.0}
{"substituent": "tert-butyl", "molecule": "CC(C)(C)CCCS", "product": "[CH2]CC(C)(C)C + [CH2]S", "bond_dissociation_enthalpy_kcal_per_mol": 82.6}
{"substituent": "H", "molecule": "CCCS", "product": "[CH2]C + [CH2]S", "bond_dissociation_enthalpy_kcal_per_mol": 82.8}
{"substituent": "mercapto", "molecule": "SCCCS", "product": "[CH2]S + [CH2]CS", "bond_dissociation_enthalpy_kcal_per_mol": 82.9}
{"substituent": "methylthio", "molecule": "CSCCCS", "product": "[CH2]CSC + [CH2]S", "bond_dissociation_enthalpy_kcal_per_mol": 83.0}
{"substituent": "isopropyl", "molecule": "CC(C)CCCS", "product": "[CH2]CC(C)C + [CH2]S", "bond_dissociation_enthalpy_kcal_per_mol": 83.1}
{"substituent": "ethyl", "molecule": "CCCCCS", "product": "[CH2]CCC + [CH2]S", "bond_dissociation_enthalpy_kcal_per_mol": 83.1}
{"substituent": "methyl", "molecule": "CCCCS", "product": "[CH2]CC + [CH2]S", "bond_dissociation_enthalpy_kcal_per_mol": 83.1}
{"substituent": "aminomethyl", "molecule": "NCCCCS", "product": "[CH2]CCN + [CH2]S", "bond_dissociation_enthalpy_kcal_per_mol": 83.2}
{"substituent": "allyl", "molecule": "C=CCCCCS", "product": "[CH2]CCC=C + [CH2]S", "bond_dissociation_enthalpy_kcal_per_mol": 83.2}
{"substituent": "hydroxymethyl", "molecule": "OCCCCS", "product": "[CH2]CCO + [CH2]S", "bond_dissociation_enthalpy_kcal_per_mol": 83.3}
{"substituent": "cyclopropyl", "molecule": "SCCCC1CC1", "product": "[CH2]S + [CH2]CC1CC1", "bond_dissociation_enthalpy_kcal_per_mol": 83.4}
{"substituent": "benzyl", "molecule": "SCCCCc1ccccc1", "product": "[CH2]S + [CH2]CCc1ccccc1", "bond_dissociation_enthalpy_kcal_per_mol": 83.4}
{"substituent": "methoxymethyl", "molecule": "COCCCCS", "product": "[CH2]CCOC + [CH2]S", "bond_dissociation_enthalpy_kcal_per_mol": 83.5}
{"substituent": "fluoromethyl", "molecule": "FCCCCS", "product": "[CH2]CCF + [CH2]S", "bond_dissociation_enthalpy_kcal_per_mol": 83.5}
{"substituent": "methylsulfonyl", "molecule": "CS(=O)(=O)CCCS", "product": "[CH2]CS(C)(=O)=O + [CH2]S", "bond_dissociation_enthalpy_kcal_per_mol": 83.6}
{"substituent": "hydroxy", "molecule": "OCCCS", "product": "[CH2]CO + [CH2]S", "bond_dissociation_enthalpy_kcal_per_mol": 83.6}
{"substituent": "formyl", "molecule": "O=CCCCS", "product": "[CH2]CC=O + [CH2]S", "bond_dissociation_enthalpy_kcal_per_mol": 83.7}
{"substituent": "chloro", "molecule": "SCCCCl", "product": "[CH2]S + [CH2]CCl", "bond_dissociation_enthalpy_kcal_per_mol": 83.7}
{"substituent": "carbamoyl", "molecule": "NC(=O)CCCS", "product": "[CH2]CC(N)=O + [CH2]S", "bond_dissociation_enthalpy_kcal_per_mol": 83.9}
{"substituent": "vinyl", "molecule": "C=CCCCS", "product": "[CH2]CC=C + [CH2]S", "bond_dissociation_enthalpy_kcal_per_mol": 83.9}
{"substituent": "carboxy", "molecule": "O=C(O)CCCS", "product": "[CH2]CC(=O)O + [CH2]S", "bond_dissociation_enthalpy_kcal_per_mol": 84.0}
{"substituent": "dimethylamino", "molecule": "CN(C)CCCS", "product": "[CH2]CN(C)C + [CH2]S", "bond_dissociation_enthalpy_kcal_per_mol": 84.0}
{"substituent": "trifluoromethyl", "molecule": "FC(F)(F)CCCS", "product": "[CH2]CC(F)(F)F + [CH2]S", "bond_dissociation_enthalpy_kcal_per_mol": 84.0}
{"substituent": "amino", "molecule": "NCCCS", "product": "[CH2]CN + [CH2]S", "bond_dissociation_enthalpy_kcal_per_mol": 84.0}
{"substituent": "methoxycarbonyl", "molecule": "COC(=O)CCCS", "product": "[CH2]CC(=O)OC + [CH2]S", "bond_dissociation_enthalpy_kcal_per_mol": 84.1}
{"substituent": "acetyl", "molecule": "CC(=O)CCCS", "product": "[CH2]CC(C)=O + [CH2]S", "bond_dissociation_enthalpy_kcal_per_mol": 84.1}
{"substituent": "fluoro", "molecule": "FCCCS", "product": "[CH2]CF + [CH2]S", "bond_dissociation_enthalpy_kcal_per_mol": 84.4}
{"substituent": "acetoxy", "molecule": "CC(=O)OCCCS", "product": "[CH2]COC(C)=O + [CH2]S", "bond_dissociation_enthalpy_kcal_per_mol": 84.5}
{"substituent": "phenyl", "molecule": "SCCCc1ccccc1", "product": "[CH2]S + [CH2]Cc1ccccc1", "bond_dissociation_enthalpy_kcal_per_mol": 84.5}
{"substituent": "methoxy", "molecule": "COCCCS", "product": "[CH2]COC + [CH2]S", "bond_dissociation_enthalpy_kcal_per_mol": 84.6}
{"substituent": "acetamido", "molecule": "CC(=O)NCCCS", "product": "[CH2]CNC(C)=O + [CH2]S", "bond_dissociation_enthalpy_kcal_per_mol": 84.8}
{"substituent": "ethynyl", "molecule": "C#CCCCS", "product": "C#CC[CH2] + [CH2]S", "bond_dissociation_enthalpy_kcal_per_mol": 84.8}
{"substituent": "nitroamino", "molecule": "O=[N+]([O-])NCCCS", "product": "[CH2]CN[N+](=O)[O-] + [CH2]S", "bond_dissociation_enthalpy_kcal_per_mol": 84.9}
{"substituent": "cyano", "molecule": "N#CCCCS", "product": "[CH2]CC#N + [CH2]S", "bond_dissociation_enthalpy_kcal_per_mol": 84.9}
{"substituent": "sulfooxy", "molecule": "O=S(=O)(O)OCCCS", "product": "[CH2]COS(=O)(=O)O + [CH2]S", "bond_dissociation_enthalpy_kcal_per_mol": 85.1}
{"substituent": "nitro", "molecule": "O=[N+]([O-])CCCS", "product": "[CH2]C[N+](=O)[O-] + [CH2]S", "bond_dissociation_enthalpy_kcal_per_mol": 85.3}
{"substituent": "dimethoxyphosphoryloxy", "molecule": "COP(=O)(OC)OCCCS", "product": "[CH2]COP(=O)(OC)OC + [CH2]S", "bond_dissociation_enthalpy_kcal_per_mol": 86.1}